Bond dissociation enthalpy by substituent (computed, isolated molecules, 298.15 K, machine-learned potential, ±0.6 kcal/mol):

substituent: molecule, product, bond dissociation enthalpy (kcal/mol)
tert-butyl: CC(C)(C)CNC(=O)CC(F)(F)F, CC(C)(C)C[N]C(=O)CC(F)(F)F + [H], 109.2
trifluoromethyl: O=C(CC(F)(F)F)NCC(F)(F)F, O=C(CC(F)(F)F)[N]CC(F)(F)F + [H], 110.3
acetamido: CC(=O)NCNC(=O)CC(F)(F)F, CC(=O)NC[N]C(=O)CC(F)(F)F + [H], 111.6
vinyl: C=CCNC(=O)CC(F)(F)F, C=CC[N]C(=O)CC(F)(F)F + [H], 110.0
carbamoyl: NC(=O)CNC(=O)CC(F)(F)F, NC(=O)C[N]C(=O)CC(F)(F)F + [H], 110.0
carboxy: O=C(O)CNC(=O)CC(F)(F)F, O=C(O)C[N]C(=O)CC(F)(F)F + [H], 110.8
benzyl: O=C(CC(F)(F)F)NCCc1ccccc1, O=C(CC(F)(F)F)[N]CCc1ccccc1 + [H], 110.4
methoxycarbonyl: COC(=O)CNC(=O)CC(F)(F)F, COC(=O)C[N]C(=O)CC(F)(F)F + [H], 110.5
dimethylamino: CN(C)CNC(=O)CC(F)(F)F, CN(C)C[N]C(=O)CC(F)(F)F + [H], 108.7
isopropyl: CC(C)CNC(=O)CC(F)(F)F, CC(C)C[N]C(=O)CC(F)(F)F + [H], 109.2
methylsulfonyl: CS(=O)(=O)CNC(=O)CC(F)(F)F, CS(=O)(=O)C[N]C(=O)CC(F)(F)F + [H], 111.4
nitro: O=C(CC(F)(F)F)NC[N+](=O)[O-], O=C(CC(F)(F)F)[N]C[N+](=O)[O-] + [H], 112.3
ethyl: CCCNC(=O)CC(F)(F)F, CCC[N]C(=O)CC(F)(F)F + [H], 109.1
cyano: N#CCNC(=O)CC(F)(F)F, N#CC[N]C(=O)CC(F)(F)F + [H], 109.9
ethynyl: C#CCNC(=O)CC(F)(F)F, C#CC[N]C(=O)CC(F)(F)F + [H], 109.7
methylthio: CSCNC(=O)CC(F)(F)F, CSC[N]C(=O)CC(F)(F)F + [H], 108.2
bromo: O=C(CC(F)(F)F)NCBr, O=C(CC(F)(F)F)[N]CBr + [H], 110.8
hydroxymethyl: O=C(CC(F)(F)F)NCCO, O=C(CC(F)(F)F)[N]CCO + [H], 108.7
fluoro: O=C(CC(F)(F)F)NCF, O=C(CC(F)(F)F)[N]CF + [H], 110.7
hydroxy: O=C(CC(F)(F)F)NCO, O=C(CC(F)(F)F)[N]CO + [H], 110.1
H: CNC(=O)CC(F)(F)F, C[N]C(=O)CC(F)(F)F + [H], 108.3
mercapto: O=C(CC(F)(F)F)NCS, O=C(CC(F)(F)F)[N]CS + [H], 108.7
acetyl: CC(=O)CNC(=O)CC(F)(F)F, CC(=O)C[N]C(=O)CC(F)(F)F + [H], 111.1
acetoxy: CC(=O)OCNC(=O)CC(F)(F)F, CC(=O)OC[N]C(=O)CC(F)(F)F + [H], 112.2
phenyl: O=C(CC(F)(F)F)NCc1ccccc1, O=C(CC(F)(F)F)[N]Cc1ccccc1 + [H], 109.1
methoxy: COCNC(=O)CC(F)(F)F, COC[N]C(=O)CC(F)(F)F + [H], 110.0
amino: NCNC(=O)CC(F)(F)F, NC[N]C(=O)CC(F)(F)F + [H], 109.5
formyl: O=CCNC(=O)CC(F)(F)F, O=CC[N]C(=O)CC(F)(F)F + [H], 111.7
aminomethyl: NCCNC(=O)CC(F)(F)F, NCC[N]C(=O)CC(F)(F)F + [H], 108.5
chloro: O=C(CC(F)(F)F)NCCl, O=C(CC(F)(F)F)[N]CCl + [H], 111.3
cyclopropyl: O=C(CC(F)(F)F)NCC1CC1, O=C(CC(F)(F)F)[N]CC1CC1 + [H], 108.5
methoxymethyl: COCCNC(=O)CC(F)(F)F, COCC[N]C(=O)CC(F)(F)F + [H], 110.8
methyl: CCNC(=O)CC(F)(F)F, CC[N]C(=O)CC(F)(F)F + [H], 109.4
cyanomethyl: N#CCCNC(=O)CC(F)(F)F, N#CCC[N]C(=O)CC(F)(F)F + [H], 110.6

amino: NCc1cccc(-c2ccc(N)cc2)c1, NCc1[c]c(-c2ccc(N)cc2)ccc1 + [H], 112.1
hydroxymethyl: Nc1ccc(-c2cccc(CCO)c2)cc1, Nc1ccc(-c2[c]c(CCO)ccc2)cc1 + [H], 112.4
aminomethyl: NCCc1cccc(-c2ccc(N)cc2)c1, NCCc1[c]c(-c2ccc(N)cc2)ccc1 + [H], 112.2
chloro: Nc1ccc(-c2cccc(CCl)c2)cc1, Nc1ccc(-c2[c]c(CCl)ccc2)cc1 + [H], 112.8
methylthio: CSCc1cccc(-c2ccc(N)cc2)c1, CSCc1[c]c(-c2ccc(N)cc2)ccc1 + [H], 112.5
H: Cc1cccc(-c2ccc(N)cc2)c1, Cc1[c]c(-c2ccc(N)cc2)ccc1 + [H], 112.3

4-(trifluoromethyl)phenyl: COCCC(C(=O)O)c1ccc(C(F)(F)F)cc1, COC[CH]C(C(=O)O)c1ccc(C(F)(F)F)cc1 + [H], 100.8
2-hydroxyethyl: COCCC(CCO)C(=O)O, COC[CH]C(CCO)C(=O)O + [H], 99.7
H: COCCCC(=O)O, COC[CH]CC(=O)O + [H], 100.4
trifluoromethyl: COCCC(C(=O)O)C(F)(F)F, COC[CH]C(C(=O)O)C(F)(F)F + [H], 101.3
hydroxymethyl: COCCC(CO)C(=O)O, COC[CH]C(CO)C(=O)O + [H], 97.4
dihydroxyboryl: COCCC(B(O)O)C(=O)O, COC[CH]C(B(O)O)C(=O)O + [H], 98.0